Reaction enthalpies from bond strengths (computed, gas phase, 298.15 K, bond dissociation enthalpies in kJ/mol, from a machine-learned potential, ±1.9 kJ/mol)

O=[N+]([O-])c1ncco1 + hydrogen fluoride (F) -> Fc1ncco1 + O=[NH+][O-]
Broken: C-N in O=[N+]([O-])c1ncco1 286, F-H in hydrogen fluoride (F) 570
Formed: C-F in Fc1ncco1 550, N-H in O=[NH+][O-] 294
ΔH = 856 - 844 = 12 kJ/mol

CC(=O)C(O)S + hydrogen fluoride (F) -> OC(F)S + acetaldehyde (CC=O)
Broken: C-C in CC(=O)C(O)S 327, F-H in hydrogen fluoride (F) 570
Formed: C-F in OC(F)S 469, C-H in acetaldehyde (CC=O) 373
ΔH = 897 - 842 = 55 kJ/mol